## Bonds broken and formed (calculated, gas phase, 298.15 K, bond dissociation enthalpies in kJ/mol, ±3 kJ/mol)

CC1CNCC(C=NCc2c(Br)cc(Br)cc2C(C)(C)C)C1 + F → CF + CC1CNCC(C=NCc2c(Br)cc(Br)cc2C(C)C)C1; broken C-C in CC1CNCC(C=NCc2c(Br)cc(Br)cc2C(C)(C)C)C1 315, F-H in F 570; formed C-F in CF 461, C-H in CC1CNCC(C=NCc2c(Br)cc(Br)cc2C(C)C)C1 374; ΔH 885 - 835 = 50 kJ/mol

CC1CNCC(Cl)C1 + CCl → C + CC1CC(Cl)CNC1Cl; broken H-C in CC1CNCC(Cl)C1 394, C-Cl in CCl 350; formed H-C in C 438, C-Cl in CC1CC(Cl)CNC1Cl 338; ΔH 744 - 776 = -32 kJ/mol